Conformers (calculated, isolated molecules, atoms numbered as in the SMILES, hydrogens last, ±0.4 kJ/mol):

**C=C[C@@]1(C#N)N[C@]1(Cl)N(C)C**

conformer  shape                                  ΔE (kJ/mol)
1          C1-C2-C3-C4 6°; N6-C7-N9-C10 -155°     0.0
2          C1-C2-C3-C4 -116°; N6-C7-N9-C10 -155°  9.2
3          C1-C2-C3-C4 96°; N6-C7-N9-C10 72°      16.1
4          C1-C2-C3-C4 -1°; N6-C7-N9-C10 -143°    18.9
5          C1-C2-C3-C4 -123°; N6-C7-N9-C10 -7°    27.6

**C=CC1(C(=O)C[C@@H]2CO[C@H](CO)[C@@H]2N(N)C(C)(C)C)CCCCC1**

conformer  shape                                                                                                                                                             ΔE (kJ/mol)
1          C1-C2-C3-C4 104°; C2-C3-C4-O5 132°; C3-C4-C6-C7 -167°; C4-C6-C7-C8 -87°; O9-C10-C11-O12 168°; C2 on C3 axial; C4 on C3 equatorial                                 0.0
2          C1-C2-C3-C4 -115°; C2-C3-C4-O5 -101°; C3-C4-C6-C7 -161°; C4-C6-C7-C8 -67°; O9-C10-C11-O12 170°; hydrogen bond N15-H···O9 2.23 Å                                   19.0
3          C1-C2-C3-C4 108°; C2-C3-C4-O5 106°; C3-C4-C6-C7 175°; C4-C6-C7-C8 51°; O9-C10-C11-O12 170°; C2 on C3 axial; C4 on C3 equatorial; hydrogen bond N15-H···O5 2.06 Å  19.5
4          C1-C2-C3-C4 115°; C2-C3-C4-O5 93°; C3-C4-C6-C7 171°; C4-C6-C7-C8 -67°; O9-C10-C11-O12 156°; hydrogen bond N15-H···O12 2.13 Å                                      19.8
5          C1-C2-C3-C4 -107°; C2-C3-C4-O5 132°; C3-C4-C6-C7 -167°; C4-C6-C7-C8 -69°; O9-C10-C11-O12 171°                                                                     24.1

**C=CC1(C(=O)C[C@@H]2CO[C@H](CO)[C@H]2N(N)C(C)(C)C)CCCCC1**

conformer  shape                                                                                                                                                              ΔE (kJ/mol)
1          C1-C2-C3-C4 -107°; C2-C3-C4-O5 105°; C3-C4-C6-C7 170°; C4-C6-C7-C8 -69°; O9-C10-C11-O12 56°; C2 on C3 equatorial; C4 on C3 axial; hydrogen bond O12-H···O9 2.28 Å  0.0
2          C1-C2-C3-C4 114°; C2-C3-C4-O5 92°; C3-C4-C6-C7 160°; C4-C6-C7-C8 -144°; O9-C10-C11-O12 172°; C2 on C3 equatorial; C4 on C3 axial; hydrogen bond N15-H···O5 2.13 Å  3.1
3          C1-C2-C3-C4 -116°; C2-C3-C4-O5 -95°; C3-C4-C6-C7 -170°; C4-C6-C7-C8 -75°; O9-C10-C11-O12 176°; C2 on C3 equatorial; C4 on C3 axial                                 9.7
4          C1-C2-C3-C4 -107°; C2-C3-C4-O5 -129°; C3-C4-C6-C7 -110°; C4-C6-C7-C8 -64°; O9-C10-C11-O12 171°; C2 on C3 axial; C4 on C3 equatorial                                13.0
5          C1-C2-C3-C4 -102°; C2-C3-C4-O5 115°; C3-C4-C6-C7 -105°; C4-C6-C7-C8 -59°; O9-C10-C11-O12 -179°; C2 on C3 equatorial; C4 on C3 axial                                29.5

**C=C[C@@]1(C(=O)CS)CCCC[C@@H](N(C)C)C1**

conformer  shape                                                                                           ΔE (kJ/mol)
1          C1-C2-C3-C4 22°; C2-C3-C4-O5 -113°; C3-C4-C6-S7 -150°; C4-C6-S7-H22 -36°; C11-C12-N13-C14 -73°  0.0
2          C1-C2-C3-C4 -30°; C2-C3-C4-O5 111°; C3-C4-C6-S7 -135°; C4-C6-S7-H22 -45°; C11-C12-N13-C14 52°   0.4
3          C1-C2-C3-C4 122°; C2-C3-C4-O5 93°; C3-C4-C6-S7 -134°; C4-C6-S7-H22 -46°; C11-C12-N13-C14 53°    1.0
4          C1-C2-C3-C4 115°; C2-C3-C4-O5 -117°; C3-C4-C6-S7 143°; C4-C6-S7-H22 41°; C11-C12-N13-C14 49°    3.6
5          C1-C2-C3-C4 125°; C2-C3-C4-O5 99°; C3-C4-C6-S7 -135°; C4-C6-S7-H22 -47°; C11-C12-N13-C14 -55°   5.0

**C=C[C@@]1(C(=O)CS)CCCC[C@H](N(C)C)C1**

conformer  shape                                                                                           ΔE (kJ/mol)
1          C1-C2-C3-C4 117°; C2-C3-C4-O5 131°; C3-C4-C6-S7 103°; C4-C6-S7-H22 59°; C11-C12-N13-C14 -54°    0.0
2          C1-C2-C3-C4 120°; C2-C3-C4-O5 113°; C3-C4-C6-S7 154°; C4-C6-S7-H22 33°; C11-C12-N13-C14 71°     0.1
3          C1-C2-C3-C4 117°; C2-C3-C4-O5 -179°; C3-C4-C6-S7 82°; C4-C6-S7-H22 61°; C11-C12-N13-C14 72°     4.8
4          C1-C2-C3-C4 -122°; C2-C3-C4-O5 -65°; C3-C4-C6-S7 -174°; C4-C6-S7-H22 -2°; C11-C12-N13-C14 35°   5.1
5          C1-C2-C3-C4 16°; C2-C3-C4-O5 -114°; C3-C4-C6-S7 -146°; C4-C6-S7-H22 -38°; C11-C12-N13-C14 -70°  7.3

**C=C[C@@]1(C(=O)N[C@@H]2CO[C@@](C#N)(B(O)O)C2)NCCC[C@@H]1C**

conformer  shape                                                                                                                                                                                        ΔE (kJ/mol)
1          C1-C2-C3-C4 100°; C2-C3-C4-O5 145°; C3-C4-N6-C7 -173°; C4-N6-C7-C8 -170°; O9-C10-B13-O14 -162°; C2 on C3 axial; C4 on C3 equatorial; C22 on C21 axial; hydrogen bond O15-H···O9 2.20 Å       0.0
2          C1-C2-C3-C4 117°; C2-C3-C4-O5 165°; C3-C4-N6-C7 -175°; C4-N6-C7-C8 -160°; O9-C10-B13-O14 -174°; C2 on C3 equatorial; C4 on C3 axial; C22 on C21 equatorial; hydrogen bond O15-H···O9 2.16 Å  4.0
3          C1-C2-C3-C4 -88°; C2-C3-C4-O5 -73°; C3-C4-N6-C7 -166°; C4-N6-C7-C8 -169°; O9-C10-B13-O14 -163°; hydrogen bond O15-H···O9 2.20 Å                                                              18.3
4          C1-C2-C3-C4 81°; C2-C3-C4-O5 -86°; C3-C4-N6-C7 -174°; C4-N6-C7-C8 60°; O9-C10-B13-O14 7°; C2 on C3 axial; C4 on C3 equatorial; C22 on C21 axial                                              36.7